Calculated enthalpies of isomers of C4H9NOS (gas phase, 298.15 K, ±0.17 kcal/mol)

| isomer | ΔH relative to the lowest isomer listed (kcal/mol) |
| --- | --- |
| CO[C@@H]1C[N@]1SC | 2.2 |
| CO[C@@H]1C[N@@]1SC | 0.0 |